Computed electron affinities of radicals (gas phase, 298.15 K, from a machine-learned potential, ±0.5 kcal/mol)

radical: anion, electron affinity (kcal/mol)
O=C[CH]C(=O)c1ccncc1: O=C[CH-]C(=O)c1ccncc1, 76.0